## Tautomeric equilibria, computed (gas phase, 298.15 K, ±1.7 kJ/mol)

tautomer A: tautomer B, ΔH (A to B) (kJ/mol), ΔG (A to B) (kJ/mol), B at equilibrium (%)
CN1CCC(C(N)=O)C1: CN1CCC(C(=N)O)C1, 46.7, 49.7, <1
CN1CCC(C(N)=O)C1: CN1CCC(=C(N)O)C1, 104.9, 101.9, <1
CN1CCC(C=O)C1: CN1CCC(=CO)C1, 32.3, 33.8, <1